# Vibrations of CC(C)[C@@H]1NC(=O)[C@H]1S(C)(=O)=O, C7H13NO3S (computed, isolated molecules, harmonic)

Harmonic vibrations (cm^-1): 57, 72, 76, 117, 141, 176, 201, 220, 237, 255, 270, 308, 343, 361, 400, 434, 460, 491, 527, 577, 637, 752, 768, 853, 874, 914, 934, 958, 981, 985, 996, 1014, 1057, 1130, 1152, 1174, 1183, 1199, 1217, 1253, 1292, 1318, 1356, 1357, 1375, 1388, 1411, 1420, 1431, 1458, 1467, 1492, 1500, 1514, 1518, 1854, 3023, 3031, 3036, 3056, 3064, 3105, 3111, 3117, 3122, 3123, 3168, 3172, 3621
Zero-point energy: 128.2 kcal/mol
Entropy at 298.15 K (vibrations below 60 cm^-1 counted as 60): 474.5 J/(mol K)
Rotational constants (GHz): 1.218, 0.664, 0.498